# Electron affinities of radicals, calculated (gas phase, 298.15 K, machine-learned potential, ±1.8 kJ/mol)

| radical | anion | electron affinity (kJ/mol) |
| --- | --- | --- |
| BrC1CC[N]C1 | BrC1CC[N-]C1 | 98.2 |